## Enthalpies of isomers, computed (isolated molecules, 298.15 K)

### C5H7NO3 (±0.008 eV)

| isomer | ΔH relative to the lowest isomer listed (eV) |
| --- | --- |
| O=[N+]([O-])O/C=C/C1CC1 | 0.000 |
| O=[N+]([O-])O/C=C\C1CC1 | 0.087 |

### C6H12O3S (±0.02 eV)

| isomer | ΔH relative to the lowest isomer listed (eV) |
| --- | --- |
| CC/C=C\OCS(C)(=O)=O | 1.149 |
| C[S@@](=O)/C=C/OCCCO | 1.676 |
| COC/C=C/[C@@H](O)[S@](C)=O | 1.718 |
| CC(C)/C=C\OS(C)(=O)=O | 0.481 |
| C[S@@](=O)CC(=O)CCCO | 0.548 |
| CCCC(=O)CS(C)(=O)=O | 0.000 |
| CCCO/C=C/S(C)(=O)=O | 0.919 |
| C[S@@](=O)/C=C\[C@@H](O)CCO | 1.297 |